Vibrations (computed, isolated molecules, harmonic):

C=C[C@H]1C[N@@]1F, C4H6FN

Vibrational wavenumbers, cm⁻¹: 98, 231, 262, 379, 472, 530, 711, 730, 794, 870, 939, 977, 986, 1016, 1073, 1113, 1177, 1226, 1245, 1319, 1364, 1472, 1489, 1693, 3149, 3153, 3171, 3198, 3248, 3251
Zero-point energy: 2.562 eV
Entropy at 298.15 K (vibrations below 60 cm^-1 counted as 60): 321.5 J/(mol K)
Rotational constants (GHz): 7.210, 2.608, 2.175

ONc1nsc(C#Cc2ccnc3ccccc23)n1, C13H8N4OS

Vibrational wavenumbers, cm⁻¹: 14, 26, 37, 84, 101, 132, 172, 192, 204, 223, 248, 308, 333, 346, 404, 425, 453, 472, 499, 512, 534, 573, 588, 597, 601, 626, 652, 700, 751, 756, 779, 800, 811, 826, 863, 866, 888, 890, 980, 987, 1006, 1023, 1039, 1055, 1082, 1092, 1154, 1166, 1197, 1239, 1280, 1294, 1306, 1327, 1398, 1406, 1421, 1453, 1484, 1500, 1520, 1547, 1569, 1606, 1626, 1661, 2279, 3169, 3185, 3194, 3205, 3210, 3214, 3568, 3821
Zero-point energy: 5.179 eV
Entropy at 298.15 K (vibrations below 60 cm^-1 counted as 60): 527.3 J/(mol K)
Rotational constants (GHz): 0.857, 0.134, 0.116

O=C(O)Cc1cc(Cc2ccccc2)n[nH]1, C12H12N2O2

Vibrational wavenumbers, cm⁻¹: 14, 19, 25, 47, 62, 129, 183, 195, 288, 306, 343, 365, 394, 410, 476, 517, 575, 595, 624, 630, 667, 686, 704, 709, 730, 775, 794, 819, 837, 860, 904, 919, 942, 961, 988, 1004, 1005, 1018, 1050, 1051, 1097, 1145, 1164, 1170, 1173, 1198, 1204, 1227, 1234, 1304, 1312, 1322, 1343, 1366, 1407, 1450, 1463, 1478, 1488, 1501, 1513, 1532, 1617, 1633, 1653, 1810, 3034, 3050, 3100, 3126, 3168, 3172, 3184, 3193, 3205, 3256, 3658, 3764
Zero-point energy: 6.096 eV
Entropy at 298.15 K (vibrations below 60 cm^-1 counted as 60): 497.7 J/(mol K)
Rotational constants (GHz): 1.493, 0.208, 0.203

CC(C)(C)C[Si](C)(C)N(c1cnsc1)[C@H]([C@H]1CCN1)C(C)(C)C, C18H35N3SSi

Vibrational wavenumbers, cm⁻¹: 21, 31, 35, 47, 68, 72, 78, 95, 107, 123, 135, 154, 161, 170, 180, 199, 206, 215, 224, 236, 240, 245, 255, 267, 281, 287, 304, 307, 310, 319, 321, 337, 349, 362, 385, 397, 408, 413, 439, 468, 487, 507, 534, 600, 627, 665, 677, 684, 688, 703, 729, 762, 769, 776, 780, 792, 801, 816, 830, 849, 862, 881, 898, 916, 925, 940, 949, 950, 952, 956, 959, 960, 967, 971, 1005, 1022, 1028, 1036, 1046, 1050, 1064, 1085, 1110, 1133, 1150, 1167, 1190, 1198, 1218, 1226, 1252, 1256, 1261, 1275, 1276, 1284, 1291, 1294, 1302, 1314, 1326, 1341, 1371, 1377, 1383, 1393, 1398, 1399, 1402, 1404, 1423, 1426, 1435, 1453, 1458, 1462, 1470, 1470, 1485, 1488, 1488, 1491, 1493, 1493, 1494, 1508, 1513, 1514, 1515, 1522, 1525, 1530, 1564, 2986, 3001, 3019, 3020, 3021, 3023, 3026, 3028, 3029, 3030, 3032, 3056, 3081, 3089, 3092, 3093, 3095, 3095, 3095, 3100, 3100, 3101, 3104, 3109, 3110, 3112, 3114, 3116, 3117, 3126, 3129, 3150, 3203, 3270, 3528
Zero-point energy: 13.847 eV
Entropy at 298.15 K (vibrations below 60 cm^-1 counted as 60): 740.4 J/(mol K)
Rotational constants (GHz): 0.280, 0.178, 0.151

NCCSSC[N+](=O)[O-], C3H8N2O2S2

Vibrational wavenumbers, cm⁻¹: 42, 76, 91, 116, 157, 166, 247, 279, 290, 358, 453, 482, 533, 599, 670, 715, 798, 824, 915, 929, 937, 949, 1033, 1122, 1161, 1211, 1215, 1298, 1305, 1356, 1395, 1422, 1454, 1456, 1509, 1611, 1668, 2999, 3060, 3075, 3087, 3129, 3176, 3485, 3581
Zero-point energy: 3.498 eV
Entropy at 298.15 K (vibrations below 60 cm^-1 counted as 60): 427.3 J/(mol K)
Rotational constants (GHz): 1.723, 0.858, 0.674

C#C[C@H](O)c1nc(C(F)F)no1, C6H4F2N2O2

Vibrational wavenumbers, cm⁻¹: 26, 55, 77, 111, 130, 194, 232, 258, 334, 368, 418, 435, 482, 578, 600, 664, 687, 706, 769, 808, 852, 936, 958, 1015, 1069, 1113, 1128, 1155, 1231, 1308, 1363, 1382, 1386, 1426, 1455, 1583, 1632, 2179, 3091, 3127, 3462, 3795
Zero-point energy: 2.764 eV
Entropy at 298.15 K (vibrations below 60 cm^-1 counted as 60): 439.9 J/(mol K)
Rotational constants (GHz): 1.851, 0.503, 0.494